# Calculated bond lengths and angles (isolated molecules, atoms numbered as in the SMILES, hydrogens last)

## CC(=O)c1cc(F)cc(CN[C@@H]2C[C@H]2C#N)c1S

bond	length (Å)
C1-C2	1.510
C2=O3	1.221
C2-C4	1.494
C4:C5	1.405
C5:C6	1.372
C6-F7	1.342
C6:C8	1.382
C8:C9	1.387
C9-C10	1.513
C10-N11	1.463
N11-C12	1.430
C12-C13	1.493
C13-C14	1.515
C14-C15	1.438
C15#N16	1.157
C9:C17	1.412
C17-S18	1.761
C17:C4	1.413
C14-C12	1.509

angle	value (degrees)
C1-C2-O3	118.3
C1-C2-C4	118.6
O3-C2-C4	123.0
C2-C4-C5	116.7
C2-C4-C17	124.5
C5-C4-C17	118.8
C4-C5-C6	120.3
C5-C6-F7	119.3
C5-C6-C8	121.6
F7-C6-C8	119.2
C6-C8-C9	119.6
C8-C9-C10	118.6
C8-C9-C17	120.2
C10-C9-C17	121.1

## C(=N\[C@@H]1CCc2ccsc2O1)/c1ccccc1

bond	length (Å)
C1=N2	1.272
N2-C3	1.440
C3-C4	1.525
C4-C5	1.526
C5-C6	1.497
C6:C7	1.429
C7:C8	1.362
C8:S9	1.724
S9:C10	1.724
C10-O11	1.357
C1-C12	1.469
C12:C13	1.398
C13:C14	1.386
C14:C15	1.395
C15:C16	1.389
C16:C17	1.391
O11-C3	1.439
C17:C12	1.394
C10:C6	1.364

angle	value (degrees)
N2-C1-C12	122.0
C1-N2-C3	119.7
N2-C3-C4	109.2
N2-C3-O11	114.8
C4-C3-O11	110.8
C3-C4-C5	110.5
C4-C5-C6	108.3
C5-C6-C7	128.9
C5-C6-C10	120.3
C7-C6-C10	110.9
C6-C7-C8	113.2
C7-C8-S9	112.0
C8-S9-C10	90.6
S9-C10-O11	119.1